**Calculated reaction energies (gas phase, 298.15 K, machine-learned potential, ±0.7 kcal/mol)**

reaction: type | heat of reaction (kcal/mol) | ΔG (kcal/mol) | log10 K
- C=CC1CCN(S(C)(=O)=O)CC1 + ClCl (chlorine) → C=CC1(Cl)CCN(S(C)(=O)=O)CC1 + Cl (hydrogen chloride): chlorination of a saturated carbon | -31.9 | -30.7 | 22.5
- C=CC1CCN(S(C)(=O)=O)CC1 + Br (hydrogen bromide) → CS(=O)(=O)N1CCC(CCBr)CC1: addition of hydrogen bromide to the C=C bond | -16.2 | -5.5 | 4.0
- C=CC1CCN([N+](=O)[O-])CC1 + C=CC=C (1,3-butadiene) → O=[N+]([O-])N1CCC(C2CC=CCC2)CC1: Diels-Alder reaction with 1,3-butadiene | -38.6 | -23.4 | 17.2
- C=CC1CCN([N+](=O)[O-])CC1 + Br (hydrogen bromide) → CC(Br)C1CCN([N+](=O)[O-])CC1: addition of hydrogen bromide to the C=C bond | -19.1 | -7.4 | 5.5